Computed enthalpies of isomers of C10H10ClNO3 (gas phase, 298.15 K, ±3 kJ/mol)

isomer	ΔH relative to the lowest isomer listed (kJ/mol)
O=C[C@@H](CCCl)c1ccc([N+](=O)[O-])cc1	0.0
O=C[C@@H](CCl)Cc1ccc([N+](=O)[O-])cc1	1.6
O=CC[C@@H](CCl)c1ccc([N+](=O)[O-])cc1	2.2